## Conformers (computed, isolated molecules, atoms numbered as in the SMILES, hydrogens last, ±0.004 eV)

### O=C(OCCC1CC1)c1coc(/N=C/[C@@H]2CCC[C@@H]([N+](=O)[O-])C2)c1

conformer,shape,energy above the lowest (eV)
1,O1-C2-O3-C4 0°; C2-O3-C4-C5 172°; O3-C4-C5-C6 -65°; C4-C5-C6-C7 -152°; O1-C2-C9-C10 177°; C14 on C15 axial; N20 on C19 equatorial,0.000
2,O1-C2-O3-C4 1°; C2-O3-C4-C5 84°; O3-C4-C5-C6 60°; C4-C5-C6-C7 81°; O1-C2-C9-C10 -179°; C14 on C15 axial; N20 on C19 equatorial,0.000
3,O1-C2-O3-C4 0°; C2-O3-C4-C5 -179°; O3-C4-C5-C6 -63°; C4-C5-C6-C7 -153°; O1-C2-C9-C10 2°; C14 on C15 equatorial; N20 on C19 axial,0.007
4,O1-C2-O3-C4 -1°; C2-O3-C4-C5 -177°; O3-C4-C5-C6 65°; C4-C5-C6-C7 -158°; O1-C2-C9-C10 -2°; C14 on C15 equatorial; N20 on C19 axial,0.101
5,O1-C2-O3-C4 1°; C2-O3-C4-C5 82°; O3-C4-C5-C6 176°; C4-C5-C6-C7 -153°; O1-C2-C9-C10 179°; C14 on C15 axial; N20 on C19 equatorial,0.104

### O=C(OCCC1CC1)c1coc(/N=C/[C@@H]2CCC[C@H]([N+](=O)[O-])C2)c1

conformer,shape,energy above the lowest (eV)
1,O1-C2-O3-C4 4°; C2-O3-C4-C5 77°; O3-C4-C5-C6 55°; C4-C5-C6-C7 -159°; O1-C2-C9-C10 0°; C14 on C15 equatorial; N20 on C19 equatorial,0.000
2,O1-C2-O3-C4 -2°; C2-O3-C4-C5 -82°; O3-C4-C5-C6 -60°; C4-C5-C6-C7 -153°; O1-C2-C9-C10 -180°; C14 on C15 equatorial; N20 on C19 equatorial,0.007
3,O1-C2-O3-C4 -1°; C2-O3-C4-C5 -82°; O3-C4-C5-C6 -178°; C4-C5-C6-C7 82°; O1-C2-C9-C10 1°; C14 on C15 equatorial; N20 on C19 equatorial,0.012
4,O1-C2-O3-C4 1°; C2-O3-C4-C5 84°; O3-C4-C5-C6 178°; C4-C5-C6-C7 152°; O1-C2-C9-C10 -177°; C14 on C15 equatorial; N20 on C19 equatorial,0.078
5,O1-C2-O3-C4 1°; C2-O3-C4-C5 83°; O3-C4-C5-C6 -176°; C4-C5-C6-C7 50°; O1-C2-C9-C10 180°; C14 on C15 equatorial; N20 on C19 equatorial,0.107

### O=C(OCCC1CC1)c1coc(/N=C\[C@@H]2CCC[C@H]([N+](=O)[O-])C2)c1

conformer,shape,energy above the lowest (eV)
1,O1-C2-O3-C4 2°; C2-O3-C4-C5 83°; O3-C4-C5-C6 59°; C4-C5-C6-C7 82°; O1-C2-C9-C10 -178°; C14 on C15 equatorial; N20 on C19 equatorial,0.000
2,O1-C2-O3-C4 0°; C2-O3-C4-C5 82°; O3-C4-C5-C6 -179°; C4-C5-C6-C7 81°; O1-C2-C9-C10 -180°; C14 on C15 equatorial; N20 on C19 equatorial,0.001
3,O1-C2-O3-C4 -1°; C2-O3-C4-C5 168°; O3-C4-C5-C6 72°; C4-C5-C6-C7 43°; O1-C2-C9-C10 -4°; C14 on C15 equatorial; N20 on C19 equatorial,0.082
4,O1-C2-O3-C4 -2°; C2-O3-C4-C5 -85°; O3-C4-C5-C6 173°; C4-C5-C6-C7 21°; O1-C2-C9-C10 -1°; C14 on C15 equatorial; N20 on C19 equatorial,0.107
5,O1-C2-O3-C4 6°; C2-O3-C4-C5 79°; O3-C4-C5-C6 56°; C4-C5-C6-C7 -159°; O1-C2-C9-C10 4°; C14 on C15 axial; N20 on C19 axial,0.181

### C=CC[C@@H](CO)CF

conformer,shape,energy above the lowest (eV)
1,C1-C2-C3-C4 116°; C2-C3-C4-C5 168°; C3-C4-C5-O6 53°; C4-C5-O6-H17 53°; C3-C4-C7-F8 -66°,0.000
2,C1-C2-C3-C4 112°; C2-C3-C4-C5 53°; C3-C4-C5-O6 48°; C4-C5-O6-H17 55°; C3-C4-C7-F8 -68°,0.009
3,C1-C2-C3-C4 121°; C2-C3-C4-C5 171°; C3-C4-C5-O6 -62°; C4-C5-O6-H17 -174°; C3-C4-C7-F8 175°,0.030
4,C1-C2-C3-C4 118°; C2-C3-C4-C5 75°; C3-C4-C5-O6 -164°; C4-C5-O6-H17 -54°; C3-C4-C7-F8 -176°,0.045
5,C1-C2-C3-C4 114°; C2-C3-C4-C5 -63°; C3-C4-C5-O6 -173°; C4-C5-O6-H17 -180°; C3-C4-C7-F8 55°,0.053

19
C=CC[C@@H](CO)CF conformer 1, 0.000 eV
C -0.4239 -2.6992 0.7843
C -1.0096 -1.6602 0.1904
C -0.7768 -0.2297 0.5612
C -0.1309 0.5723 -0.5744
C -0.1650 2.0732 -0.2963
O 0.3691 2.4307 0.9637
C 1.2699 0.0927 -0.8841
F 2.1182 0.3445 0.2037
H -0.6238 -3.7140 0.4721
H 0.2673 -2.5557 1.6047
H -1.6961 -1.8425 -0.6310
H -1.7280 0.2458 0.8123
H -0.1505 -0.1702 1.4504
H -0.7059 0.4080 -1.4940
H -1.1992 2.4148 -0.2858
H 0.3525 2.6043 -1.1034
H 1.2438 2.0398 1.0288
H 1.6899 0.6253 -1.7370
H 1.2990 -0.9799 -1.0655

19
C=CC[C@@H](CO)CF conformer 2, 0.009 eV
C -0.7156 -1.0982 -2.6436
C 0.0327 -0.9722 -1.5485
C 0.2751 0.3253 -0.8440
C -0.3839 0.3935 0.5386
C -0.0041 -0.7849 1.4349
O 1.3867 -1.0449 1.4658
C -0.0925 1.7140 1.2154
F 1.2663 1.7991 1.5464
H -0.8610 -2.0571 -3.1192
H -1.1939 -0.2401 -3.0985
H 0.5082 -1.8486 -1.1235
H -0.1042 1.1474 -1.4548
H 1.3490 0.4748 -0.7236
H -1.4713 0.3568 0.4080
H -0.4671 -1.6954 1.0606
H -0.3910 -0.6099 2.4448
H 1.8267 -0.2331 1.7284
H -0.6468 1.8140 2.1482
H -0.3132 2.5594 0.5647

19
C=CC[C@@H](CO)CF conformer 3, 0.030 eV
C -2.2295 0.3812 -1.8777
C -1.7512 -0.2481 -0.8054
C -0.3151 -0.6171 -0.6032
C 0.2895 0.0002 0.6624
C 1.6622 -0.5745 0.9524
O 1.5157 -1.9689 1.1848
C 0.3700 1.5031 0.5205
F 0.8221 2.0787 1.7038
H -3.2793 0.6173 -1.9723
H -1.5789 0.6689 -2.6937
H -2.4330 -0.5224 -0.0064
H 0.2703 -0.3122 -1.4758
H -0.2224 -1.7001 -0.5146
H -0.3571 -0.2302 1.5136
H 2.3211 -0.3925 0.0950
H 2.0880 -0.0775 1.8255
H 2.3622 -2.3200 1.4620
H 1.0714 1.7852 -0.2679
H -0.6059 1.9289 0.2971

19
C=CC[C@@H](CO)CF conformer 4, 0.045 eV
C -1.5334 1.7850 1.9391
C -0.4432 1.4075 1.2740
C -0.0823 -0.0206 1.0057
C -0.0199 -0.3607 -0.4905
C 1.2400 0.2134 -1.1311
O 1.1956 0.2437 -2.5426
C -0.0682 -1.8670 -0.6203
F 0.0791 -2.2633 -1.9531
H -2.2279 1.0563 2.3369
H -1.7586 2.8282 2.1048
H 0.2280 2.1683 0.8924
H 0.8914 -0.2474 1.4527
H -0.8136 -0.6651 1.4996
H -0.8872 0.0693 -0.9963
H 2.1098 -0.3544 -0.7752
H 1.3760 1.2474 -0.8194
H 0.9856 -0.6432 -2.8431
H 0.7477 -2.3297 -0.0620
H -1.0190 -2.2674 -0.2714

### O[C@@H]1CC[C@@H](c2ccco2)C1

conformer,shape,energy above the lowest (eV)
1,H12-O1-C2-C3 -62°; C4-C5-C6-C7 -120°,0.000
2,H12-O1-C2-C3 -60°; C4-C5-C6-C7 -122°,0.000
3,H12-O1-C2-C3 174°; C4-C5-C6-C7 -120°,0.003
4,H12-O1-C2-C3 -69°; C4-C5-C6-C7 -118°,0.053
5,H12-O1-C2-C3 -177°; C4-C5-C6-C7 -119°,0.056

### O[C@@H]1CC[C@H](c2ccco2)C1

conformer,shape,energy above the lowest (eV)
1,H12-O1-C2-C3 81°; C4-C5-C6-C7 116°,0.000
2,H12-O1-C2-C3 60°; C4-C5-C6-C7 112°,0.050
3,H12-O1-C2-C3 -60°; C4-C5-C6-C7 -91°,0.071
4,H12-O1-C2-C3 -61°; C4-C5-C6-C7 -100°,0.075